**Conformers of NNCOCC(=O)c1ccccc1, calculated (gas phase, atoms numbered as in the SMILES, hydrogens last, from a machine-learned potential, ±0.1 kcal/mol)**

| conformer | shape | ΔE (kcal/mol) |
| --- | --- | --- |
| 1 | H14-N1-N2-C3 -41°; N1-N2-C3-O4 55°; N2-C3-O4-C5 71°; C3-O4-C5-C6 -101°; O4-C5-C6-O7 -1°; hydrogen bond N1-H···O7 2.20 Å | 0.00 |
| 2 | H14-N1-N2-C3 81°; N1-N2-C3-O4 -63°; N2-C3-O4-C5 -110°; C3-O4-C5-C6 76°; O4-C5-C6-O7 -6°; hydrogen bond N2-H···O7 2.16 Å | 0.01 |
| 3 | H14-N1-N2-C3 -81°; N1-N2-C3-O4 62°; N2-C3-O4-C5 -167°; C3-O4-C5-C6 170°; O4-C5-C6-O7 128° | 0.17 |
| 4 | H14-N1-N2-C3 -80°; N1-N2-C3-O4 66°; N2-C3-O4-C5 -170°; C3-O4-C5-C6 71°; O4-C5-C6-O7 -131° | 0.64 |
| 5 | H14-N1-N2-C3 86°; N1-N2-C3-O4 57°; N2-C3-O4-C5 -175°; C3-O4-C5-C6 174°; O4-C5-C6-O7 -128° | 0.97 |